## Geometry (computed, gas phase, Å, at the energy minimum)

19
C6H11BrS
H -0.8937 -2.2107 1.2589
H -0.4560 -2.2594 -1.2072
H 0.0011 2.7522 -1.6155
C 0.0468 1.0962 0.8105
C -0.1759 -0.2073 1.5646
H 0.8396 -0.3674 -2.2253
C 0.0181 -1.5105 -0.5725
H 1.8157 0.4963 -0.1375
C 0.2060 -0.2111 -1.3534
S 1.2616 2.3786 -1.3644
H 0.5440 1.8383 1.4281
H 1.0004 -1.9060 -0.2959
H 0.8092 -0.5466 1.9029
C 0.8374 0.8605 -0.4722
H -0.7586 0.1520 -1.7151
C -0.8059 -1.2848 0.6903
Br -1.6962 1.9273 0.4327
H -1.8178 -0.9798 0.4171
H -0.7758 -0.0181 2.4539

Structure: S[C@@H]1CCCC[C@@H]1Br

26
C9H16S
H 0.4116 1.6226 -1.5988
C 0.4385 0.5408 -1.6304
H 1.2100 -1.3950 1.9798
C -1.2594 -0.0342 0.1609
H -2.4776 -0.6337 1.8379
H 1.8914 -0.9882 -2.3069
H 2.1882 0.2440 0.4016
H -1.2508 -1.7986 1.3552
H -0.4316 0.5346 -3.6835
C 1.1654 0.3749 0.7596
H -0.5587 -1.0541 -2.8047
C 0.1982 -0.1341 -0.3063
H -0.6267 -0.7476 3.5016
C -1.4430 -0.7322 1.5085
H 0.3844 -1.2084 -0.4468
H -1.9091 1.9598 -0.9754
C -0.0584 -0.1002 -2.8946
C 0.9641 -0.3346 2.0941
S -1.8587 1.6877 0.3324
H 1.6472 0.0704 2.8418
H 1.0051 1.4486 0.8898
H 2.0348 0.6024 -3.1810
C 1.4175 -0.0609 -2.5951
C -0.4796 -0.2045 2.5673
H -0.6993 0.8461 2.7739
H -1.9036 -0.5055 -0.5809

Structure: S[C@@H]1CCCC[C@@H]1C1CC1